## Calculated electron affinities of radicals (gas phase, 298.15 K, machine-learned potential, ±2 kJ/mol)

radical: anion; electron affinity (kJ/mol)
CN(C)[C]1C(=O)NC1c1ccco1: CN(C)[C-]1C(=O)NC1c1ccco1; 128.4
[CH2]S(=O)(=O)OC(C)c1ccc(Cl)cc1: [CH2-]S(=O)(=O)OC(C)c1ccc(Cl)cc1; 250.7
Cc1cccc(CCC[O])c1: Cc1cccc(CCC[O-])c1; 200.4
N#C[C](N)CF: N#C[C-](N)CF; 152.2
N#CC([NH])CF: N#CC([NH-])CF; 192.0
O=C[CH]C=CC=O: O=CC=C[CH-]C=O; 268.4
[CH2]C(=O)CC(=O)OC(=O)C[N+](=O)[O-]: [CH2-]C(=O)CC(=O)OC(=O)C[N+](=O)[O-]; 288.5
CC(=O)[CH]C(=O)OC(=O)C[N+](=O)[O-]: CC(=O)[CH-]C(=O)OC(=O)C[N+](=O)[O-]; 354.4
[O]B(O)c1ncsn1: [O-]B(O)c1ncsn1; 325.7
[CH2]S(=O)(=O)CC(=C=O)C(F)(F)F: [CH2-]S(=O)(=O)CC(=C=O)C(F)(F)F; 267.6
CS(=O)(=O)[CH]C(=C=O)C(F)(F)F: CS(=O)(=O)[CH-]C(=C=O)C(F)(F)F; 241.2
[C]#CC(O)Cl: [C-]#CC(O)Cl; 359.7